## Enthalpies of isomers of C11H18N4, computed (gas phase, 298.15 K, machine-learned potential, ±0.2 kcal/mol)

isomer: enthalpy above the lowest of these (kcal/mol)
C=Cc1cnnc([C@@](C)(CC)[C@@H](C)N)n1: 0.5
C=Cc1cnnc([C@@](C)(CC)[C@H](C)N)n1: 0.0